Geometry (computed, isolated molecules, Å, at the energy minimum)

**CC(=O)C[C@H](CCCO)OC(C)=O, C9H16O4**

Rotational constants (GHz): 0.950, 0.564, 0.410

29
CC(=O)C[C@H](CCCO)OC(C)=O C9H16O4
O 0.606 1.626 -0.754
H -1.238 4.212 -1.502
H -0.786 -0.146 -1.783
H -0.158 0.424 0.720
C 2.023 -1.325 1.046
H 0.064 3.509 -2.493
C -0.306 3.660 -1.481
O -2.966 -0.659 -0.436
C 1.919 -0.011 0.299
C -0.084 -0.677 -1.141
O -1.595 1.935 -0.416
H 0.335 -1.160 2.363
C -0.828 -1.852 -0.507
H 1.856 -0.639 3.065
H 1.541 -2.378 2.840
H -1.756 -0.914 1.219
H 2.268 0.791 0.953
H 0.451 4.216 -0.933
C -2.051 -1.440 0.305
C 1.400 -1.388 2.417
H 2.566 -0.065 -0.573
H -2.637 0.246 -0.449
H -2.586 -2.337 0.617
H -0.165 -2.449 0.124
H -1.160 -2.507 -1.313
O 2.597 -2.275 0.562
H 0.719 -1.048 -1.780
C -0.529 2.331 -0.829
C 0.499 0.317 -0.142

**CC/C=C\OCC(C)C, C8H16O**

Rotational constants (GHz): 2.909, 0.770, 0.675

25
CC/C=C\OCC(C)C C8H16O
O 0.766 0.240 -1.128
H 0.629 0.859 1.513
C 0.257 1.628 0.830
H -1.638 2.163 -0.059
H -0.112 -3.073 -2.212
H -2.257 -3.479 -1.048
C -1.379 -3.174 -0.479
H 0.188 3.789 0.772
H -1.443 0.431 0.217
H -0.931 -4.068 -0.047
H 2.083 1.614 -0.327
H 1.420 -2.849 -0.122
C 1.006 1.485 -0.485
H -1.709 -2.537 0.342
H -0.831 -1.536 -1.778
C 0.552 2.997 1.429
H 0.057 3.112 2.392
H 0.670 2.245 -1.191
C -1.237 1.417 0.630
H -1.768 1.513 1.577
H 2.235 -0.600 0.073
C 1.339 -0.825 -0.498
C -0.378 -2.436 -1.364
C 0.862 -2.063 -0.615
H 1.621 3.147 1.579

**C=C(C)c1cc(C)on1, C7H9NO**

Rotational constants (GHz): 4.314, 1.042, 0.848

18
C=C(C)c1cc(C)on1 C7H9NO
H 0.523 3.079 2.059
H -1.699 -0.646 -0.738
C 0.181 0.218 0.170
H 1.681 2.489 0.851
H -1.740 2.769 1.413
N 1.435 -0.171 0.165
H 0.386 -3.744 -1.231
C 0.221 -1.639 -0.995
C -1.461 1.864 0.893
H 0.673 -2.820 -2.703
C -0.189 1.448 0.878
H 1.403 1.558 2.304
C 0.914 2.193 1.566
H -2.245 1.317 0.391
C -0.641 -0.690 -0.563
O 1.467 -1.351 -0.573
C 0.066 -2.873 -1.801
H -0.975 -3.001 -2.084

**CNc1cc(C(=O)Cc2cccnn2)c2nccnc2c1, C15H13N5O**

Rotational constants (GHz): 0.421, 0.262, 0.229

34
CNc1cc(C(=O)Cc2cccnn2)c2nccnc2c1 C15H13N5O
C 1.069 -1.601 1.565
N -1.276 1.248 1.243
N 0.915 0.417 2.814
H 2.188 2.969 -2.890
C -1.124 1.637 -1.806
H -3.070 0.915 -2.324
C -0.656 0.067 1.006
C 2.407 -4.051 0.884
N 1.139 -3.666 0.308
C 0.370 3.475 -1.830
C -0.841 2.955 -1.439
H -1.285 2.922 2.432
C -1.115 -0.796 -0.034
C -0.799 1.976 2.230
H -1.554 3.524 -0.859
C 0.441 -0.360 1.803
H 0.936 -4.034 -0.603
H 1.909 -1.862 2.190
O -2.977 -1.337 -1.362
C -2.419 0.968 -1.452
N -0.269 0.887 -2.502
H -2.922 1.531 -0.667
H 2.317 -4.144 1.966
C 0.298 1.560 3.010
C 0.600 -2.429 0.566
H 0.668 4.484 -1.587
H 3.200 -3.329 0.666
H -0.881 -2.652 -1.004
H 2.691 -5.020 0.485
C -0.508 -2.006 -0.219
C -2.240 -0.459 -0.970
H 0.665 2.191 3.811
N 0.909 1.384 -2.877
C 1.216 2.636 -2.553

**N[C@H](c1ccccc1)S(=O)(=O)N[C@H]1C[C@H]2C[C@H]3CC[C@H]3C[C@@H]2N1, C17H25N3O2S**

Rotational constants (GHz): 0.389, 0.192, 0.155

48
N[C@H](c1ccccc1)S(=O)(=O)N[C@H]1C[C@H]2C[C@H]3CC[C@H]3C[C@@H]2N1 C17H25N3O2S
H -2.058 2.512 3.348
H 0.870 -3.880 -3.508
C 1.801 -2.269 -2.341
C 0.517 0.063 -2.209
H 3.199 -2.546 -0.715
C 2.308 -0.567 -0.588
H 1.521 -2.511 -0.203
H -1.538 0.590 4.674
N 0.896 0.798 2.212
C 2.242 -2.050 -0.888
C 2.699 -0.126 0.826
H -0.500 0.443 -2.331
O 0.469 1.942 4.399
C 0.933 0.061 -0.756
H -3.323 1.120 -2.151
C -2.976 1.212 -1.131
H -2.790 0.148 3.708
H -2.858 -0.907 -0.812
H 3.759 0.102 0.919
H 2.673 -2.256 -2.996
C -2.268 0.189 0.935
C 1.830 1.125 1.095
H -0.651 -2.365 -1.316
H -2.049 -0.693 1.520
S 0.142 2.003 3.004
C -0.346 -2.470 -2.357
O 0.341 3.205 2.253
C 0.626 -1.345 -2.784
C -1.616 1.602 2.922
C -2.785 2.471 -0.571
C -2.089 1.448 1.504
H 1.186 0.738 -2.749
C -2.350 2.589 0.743
C 0.830 -3.463 -2.502
H 2.466 -0.913 1.546
N 1.154 1.370 -0.159
H -2.197 3.566 1.180
H 2.411 2.000 1.375
H -2.980 3.361 -1.153
H 0.322 1.934 -0.044
H 0.213 -0.530 -0.168
H 1.214 0.090 2.857
C -2.718 0.074 -0.377
H 0.626 -1.294 -3.874
H 2.973 -0.078 -1.307
H -1.231 -2.630 -2.970
N -1.813 0.408 3.717
H 0.913 -4.270 -1.776

**N[C@H](c1ccccc1)S(=O)(=O)N[C@@H]1C[C@H]2C[C@H]3CC[C@H]3C[C@H]2N1, C17H25N3O2S**

Rotational constants (GHz): 0.427, 0.184, 0.146

48
N[C@H](c1ccccc1)S(=O)(=O)N[C@@H]1C[C@H]2C[C@H]3CC[C@H]3C[C@H]2N1 C17H25N3O2S
O 2.159 -4.358 0.813
H -2.324 1.677 -2.727
H 2.080 3.283 0.318
C -1.392 1.370 0.519
H -1.124 -3.013 1.315
N -0.856 -0.959 1.188
C -1.576 2.214 -0.728
H 4.143 -1.954 2.275
C -1.779 -2.100 -0.578
O 1.356 -2.589 2.365
H -3.375 -0.422 -2.214
N 0.520 -2.632 0.021
C 2.607 1.529 -0.801
S 1.742 -3.005 1.046
H -2.229 4.257 -1.223
N 4.293 -2.279 1.329
H -2.353 1.202 1.013
C -1.563 -0.652 -1.055
H 3.114 -0.377 -1.648
H -0.601 2.431 -1.170
H 2.648 2.045 -1.750
H -2.795 -2.225 -0.203
C -2.605 1.539 -1.682
H 4.449 -3.280 1.366
H -0.154 -0.838 1.905
H -4.248 3.062 -2.010
C -2.867 0.070 -1.381
C 2.291 2.224 0.360
C 2.825 -0.517 0.471
H 3.335 -2.339 -0.510
C -0.794 0.031 0.112
H -2.700 3.792 0.419
H 2.466 -0.330 2.583
H -0.742 1.870 1.240
H -4.338 2.166 -0.489
H 0.452 -3.359 -0.681
H -1.618 -2.840 -1.362
H 0.238 0.205 -0.209
C 2.870 0.164 -0.744
C -3.658 2.582 -1.232
H 2.004 2.087 2.483
C 2.248 1.551 1.577
C 2.516 0.188 1.635
H -0.927 -0.644 -1.942
H -3.532 -0.013 -0.517
C -0.820 -2.257 0.594
C -2.529 3.423 -0.592
C 3.145 -1.984 0.504